## Molecules in contact (computed, gas phase, best geometry found, against the relaxed molecules far apart, from a machine-learned potential, ±0.4 kJ/mol)

pair	interaction energy (kJ/mol)
C[C@@H](Br)P(C)C with C#C (acetylene)	-7.2
C=NC(=O)CS with CS (methanethiol)	-20.8
C=CCCCC with OC=O	-21.5
N#CCC(=O)F with Clc1ccccc1 (chlorobenzene)	-23.3
C=CS(C)(=O)=O with ClC(Cl)Cl (chloroform)	-26.8
[NH4+] (ammonium) with c1ccsc1 (thiophene)	-75.6